**Tautomers (calculated, isolated molecules, 298.15 K, from a machine-learned potential, ±1.6 kJ/mol)**

tautomer A	tautomer B	ΔH (A to B) (kJ/mol)	ΔG (A to B) (kJ/mol)	B at equilibrium (%)
CC(C)(C)CC=CN	CC(C)(C)CCC=N	-1.9	-2.9	76
CC(C)(C)CC=CO	CC(C)(C)CCC=O	-30.9	-32.8	>99
CC(C)(C)CC=C[N+](=O)[O-]	CC(C)(C)CC=C=[N+]([O-])O	160.4	157.9	<1
CC(C)C=CCC(=O)O	CC(C)C=CC=C(O)O	86.6	85.7	<1